## Isomers, computed (gas phase, 298.15 K)

### C6H13NO2Si (±1.9 kJ/mol)

| isomer | enthalpy above the lowest of these (kJ/mol) |
| --- | --- |
| C[Si](C)(C)C(=O)CC(N)=O | 0 |
| CC(=O)CCN(C=O)C[SiH3] | 154 |
| CN(C)[C@@H]1COC(=O)[C@@H]1[SiH3] | 174 |
| CN(/C=C/CC(=O)O)C[SiH3] | 200 |
| C[Si](C)(C)[C@@H]1C[C@H]1[N+](=O)[O-] | 345 |

### C12H17F2N3O2S2Si (±1.3 kJ/mol)

| isomer | enthalpy above the lowest of these (kJ/mol) |
| --- | --- |
| CSC(F)(F)c1nscc1/C=N/[C@@H]1C[C@]1([N+](=O)[O-])[Si](C)(C)C | 0 |
| CSC(F)(F)c1nscc1/C=N/[C@@H]1C[C@@]1([N+](=O)[O-])[Si](C)(C)C | 9 |
| CSC(F)(F)c1nscc1/C=N\[C@@H]1C[C@]1([N+](=O)[O-])[Si](C)(C)C | 15 |
| CSC(F)(F)c1nscc1/C=N\[C@@H]1C[C@@]1([N+](=O)[O-])[Si](C)(C)C | 32 |

### C6H10O4 (±0.8 kJ/mol)

| isomer | enthalpy above the lowest of these (kJ/mol) |
| --- | --- |
| CO[C@@H]1C[C@@H](OC)C(=O)O1 | 0 |
| CO[C@@H]1C[C@H](OC)C(=O)O1 | 6 |

### C9H12 (±1.7 kJ/mol)

| isomer | enthalpy above the lowest of these (kJ/mol) |
| --- | --- |
| C=CC=C=CCC(=C)C | 0 |
| C=CC=C=CCC1CC1 | 40 |
| C=CCC=C=CC1CC1 | 54 |
| CC#CCC=C=CCC | 59 |
| C(=CC1CC1)=CC1CC1 | 76 |

### C10H18O (±0.9 kJ/mol)

| isomer | enthalpy above the lowest of these (kJ/mol) |
| --- | --- |
| CC[C@@H]1CCC[C@H](C2CC2)O1 | 0 |
| CC[C@@H]1CCC[C@@H](C2CC2)O1 | 10 |

### C11H16O (±0.9 kJ/mol)

| isomer | enthalpy above the lowest of these (kJ/mol) |
| --- | --- |
| C#CC/C=C/C(=O)CC(C)(C)C | 0 |
| C#CC/C=C\C(=O)CC(C)(C)C | 9 |

### C7H9F3O2 (±0.9 kJ/mol)

| isomer | enthalpy above the lowest of these (kJ/mol) |
| --- | --- |
| OC/C(=C\OC(F)(F)F)C1CC1 | 0 |
| OC/C(=C/OC(F)(F)F)C1CC1 | 2 |

### C12H21ClN2O3S4 (±1.3 kJ/mol)

| isomer | enthalpy above the lowest of these (kJ/mol) |
| --- | --- |
| CC(=O)[C@@H]1[C@@H](Cl)S[C@@]2(NN)CSCS[C@H]2CC[C@@H]1S(C)(=O)=O | 0 |
| CC(=O)[C@@H]1[C@H](Cl)S[C@]2(NN)CSCS[C@@H]2CC[C@H]1S(C)(=O)=O | 8 |
| CC(=O)[C@@H]1[C@@H](Cl)S[C@]2(NN)CSCS[C@@H]2CC[C@@H]1S(C)(=O)=O | 18 |
| CC(=O)[C@@H]1[C@H](Cl)S[C@@]2(NN)CSCS[C@H]2CC[C@H]1S(C)(=O)=O | 19 |